Relaxed molecules: calculated positions (Å); atoms in the order of the SMILES, hydrogens last

C[S@@](=O)[C@H]1C[C@H]1c1cccs1:

Bonds of each atom but hydrogen, with their lengths:
C1: S2 1.797, H12 1.088, H13 1.088, H14 1.088
S2: C1 1.797, O3 1.482, C4 1.777
O3: S2 1.482
C4: S2 1.777, C5 1.504, C6 1.508, H15 1.084
C5: C4 1.504, C6 1.504, H16 1.082, H17 1.078
C6: C4 1.508, C5 1.504, C7 1.481, H18 1.083
C7: C6 1.481, C8 1.368, S11 1.722
C8: C7 1.368, C9 1.422, H19 1.080
C9: C8 1.422, C10 1.366, H20 1.078
C10: C9 1.366, S11 1.711, H21 1.077
S11: C7 1.722, C10 1.711

Angles: C1–S2–O3 106°, C1–S2–C4 95°, O3–S2–C4 108°, S2–C4–C5 118°, S2–C4–C6 119°, C5–C4–C6 60°, C4–C5–C6 60°, C4–C6–C5 60°, C4–C6–C7 121°, C5–C6–C7 120°, C6–C7–C8 128°, C6–C7–S11 121°, C8–C7–S11 111°, C7–C8–C9 113°, C8–C9–C10 112°, C9–C10–S11 112°, C7–S11–C10 92°

Positions:
C1 -1.204 0.270 -3.035
S2 -0.242 -0.353 -1.651
O3 1.106 -0.654 -2.187
C4 -0.149 1.208 -0.807
C5 -1.215 1.519 0.207
C6 0.186 1.216 0.663
C7 0.485 -0.043 1.384
C8 1.454 -0.970 1.112
C9 1.483 -2.030 2.060
C10 0.539 -1.884 3.036
S11 -0.390 -0.466 2.806
H12 -1.371 -0.568 -3.708
H13 -0.624 1.041 -3.538
H14 -2.153 0.660 -2.672
H15 0.255 2.005 -1.420
H16 -1.953 0.749 0.387
H17 -1.575 2.533 0.264
H18 0.770 2.074 0.971
H19 2.095 -0.906 0.245
H20 2.167 -2.862 2.015
H21 0.335 -2.537 3.868

COc1ccc([C@@H](CO)CC(F)(F)F)cc1:

Bonds of each atom but hydrogen, with their lengths:
C1: O2 1.415, H17 1.091, H18 1.091, H19 1.085
O2: C1 1.415, C3 1.358
C3: O2 1.358, C4 1.396, C16 1.390
C4: C3 1.396, C5 1.382, H20 1.081
C5: C4 1.382, C6 1.401, H21 1.083
C6: C5 1.401, C7 1.509, C15 1.388
C7: C6 1.509, C8 1.531, C10 1.530, H22 1.092
C8: C7 1.531, O9 1.409, H23 1.096, H24 1.090
O9: C8 1.409, H25 0.961
C10: C7 1.530, C11 1.505, H26 1.090, H27 1.091
C11: C10 1.505, F12 1.342, F13 1.335, F14 1.341
F12: C11 1.342
F13: C11 1.335
F14: C11 1.341
C15: C6 1.388, C16 1.396, H28 1.083
C16: C3 1.390, C15 1.396, H29 1.079

Angles: C1–O2–C3 117°, O2–C3–C4 116°, O2–C3–C16 125°, C4–C3–C16 120°, C3–C4–C5 120°, C4–C5–C6 121°, C5–C6–C7 121°, C5–C6–C15 118°, C7–C6–C15 121°, C6–C7–C8 110°, C6–C7–C10 114°, C8–C7–C10 109°, C7–C8–O9 112°, C7–C10–C11 114°, C10–C11–F12 112°, C10–C11–F13 113°, C10–C11–F14 111°, F12–C11–F13 107°, F12–C11–F14 107°, F13–C11–F14 107°, C6–C15–C16 122°, C3–C16–C15 119°

C7 [C@@H]: H22, C8, C10 clockwise seen from C6

Positions:
C1 3.140 -0.766 -3.324
O2 2.930 -1.270 -2.019
C3 1.818 -0.842 -1.368
C4 1.650 -1.329 -0.070
C5 0.554 -0.946 0.679
C6 -0.406 -0.066 0.162
C7 -1.617 0.336 0.968
C8 -2.492 -0.885 1.262
O9 -2.913 -1.536 0.085
C10 -1.274 1.024 2.291
C11 -0.664 2.391 2.132
F12 -1.439 3.199 1.392
F13 0.538 2.360 1.551
F14 -0.509 2.983 3.325
C15 -0.229 0.398 -1.134
C16 0.872 0.023 -1.906
H17 2.334 -1.064 -3.997
H18 3.223 0.322 -3.317
H19 4.075 -1.199 -3.665
H20 2.394 -2.003 0.330
H21 0.448 -1.335 1.684
H22 -2.216 1.022 0.365
H23 -1.951 -1.574 1.920
H24 -3.400 -0.574 1.779
H25 -2.129 -1.748 -0.428
H26 -0.576 0.428 2.879
H27 -2.178 1.161 2.886
H28 -0.959 1.077 -1.557
H29 0.974 0.414 -2.906

C=C[C@@H](N/C=C/c1ccccc1)OC:

Bonds of each atom but hydrogen, with their lengths:
C1: C2 1.330, H15 1.080, H16 1.081
C2: C1 1.330, C3 1.502, H17 1.082
C3: C2 1.502, N4 1.432, O13 1.418, H18 1.099
N4: C3 1.432, C5 1.381, H19 1.009
C5: N4 1.381, C6 1.344, H20 1.082
C6: C5 1.344, C7 1.462, H21 1.084
C7: C6 1.462, C8 1.399, C12 1.401
C8: C7 1.399, C9 1.391, H22 1.083
C9: C8 1.391, C10 1.389, H23 1.081
C10: C9 1.389, C11 1.392, H24 1.080
C11: C10 1.392, C12 1.387, H25 1.082
C12: C7 1.401, C11 1.387, H26 1.082
O13: C3 1.418, C14 1.414
C14: O13 1.414, H27 1.086, H28 1.090, H29 1.094

Angles: C1–C2–C3 125°, C2–C3–N4 112°, C2–C3–O13 105°, N4–C3–O13 114°, C3–N4–C5 122°, N4–C5–C6 125°, C5–C6–C7 125°, C6–C7–C8 119°, C6–C7–C12 123°, C8–C7–C12 118°, C7–C8–C9 121°, C8–C9–C10 120°, C9–C10–C11 119°, C10–C11–C12 121°, C7–C12–C11 121°, C3–O13–C14 113°

C3 [C@@H]: H18, N4, O13 clockwise seen from C2
C5=C6 E: N4 and C7 on opposite sides

Positions:
C1 -0.403 0.232 4.530
C2 -0.139 1.358 3.874
C3 0.070 1.449 2.389
N4 -0.502 0.331 1.701
C5 -0.013 -0.093 0.481
C6 -0.709 -0.776 -0.444
C7 -0.152 -1.293 -1.693
C8 -1.022 -1.677 -2.719
C9 -0.541 -2.156 -3.933
C10 0.827 -2.260 -4.150
C11 1.706 -1.893 -3.135
C12 1.224 -1.425 -1.921
O13 -0.464 2.707 2.012
C14 -0.141 3.077 0.686
H15 -0.529 0.237 5.603
H16 -0.490 -0.713 4.013
H17 -0.045 2.300 4.398
H18 1.144 1.443 2.156
H19 -1.493 0.216 1.850
H20 1.032 0.143 0.327
H21 -1.766 -0.950 -0.278
H22 -2.090 -1.592 -2.562
H23 -1.237 -2.444 -4.708
H24 1.205 -2.632 -5.091
H25 2.774 -1.985 -3.285
H26 1.927 -1.178 -1.136
H27 -0.507 4.090 0.546
H28 -0.611 2.419 -0.045
H29 0.942 3.063 0.531

C/N=C(\CF)C[SiH3]:

Bonds of each atom but hydrogen, with their lengths:
C1: N2 1.457, H8 1.093, H9 1.093, H10 1.085
N2: C1 1.457, C3 1.274
C3: N2 1.274, C4 1.512, C6 1.496
C4: C3 1.512, F5 1.381, H11 1.092, H12 1.091
F5: C4 1.381
C6: C3 1.496, Si7 1.882, H13 1.089, H14 1.089
Si7: C6 1.882, H15 1.477, H16 1.474, H17 1.475

Angles: C1–N2–C3 118°, N2–C3–C4 122°, N2–C3–C6 120°, C4–C3–C6 118°, C3–C4–F5 112°, C3–C6–Si7 111°

N2=C3 E: C1 and C6 on opposite sides

Positions:
C1 2.211 -0.181 1.128
N2 1.015 0.615 0.884
C3 -0.030 0.012 0.476
C4 -0.060 -1.481 0.239
F5 -1.321 -1.915 -0.121
C6 -1.268 0.792 0.167
Si7 -1.386 1.196 -1.667
H8 2.533 -0.724 0.236
H9 2.053 -0.909 1.928
H10 3.017 0.480 1.430
H11 0.630 -1.755 -0.562
H12 0.232 -2.014 1.145
H13 -2.161 0.241 0.459
H14 -1.225 1.730 0.718
H15 -1.245 -0.036 -2.469
H16 -0.305 2.129 -2.034
H17 -2.693 1.816 -1.957